## Computed enthalpies of isomers of C12H19N3O4S3 (isolated molecules, 298.15 K, from a machine-learned potential, ±1.3 kJ/mol)

isomer: ΔH relative to the lowest isomer listed (kJ/mol)
- CO[C@@H]1CSC[C@@H](NC(=O)c2nsc(S(C)(=O)=O)n2)C[C@@H]1C: 11
- CO[C@@H]1CSC[C@H](NC(=O)c2nsc(S(C)(=O)=O)n2)C[C@@H]1C: 0
- CO[C@@H]1CSC[C@H](NC(=O)c2nsc(S(C)(=O)=O)n2)C[C@H]1C: 10
- CO[C@@H]1CSC[C@@H](NC(=O)c2nsc(S(C)(=O)=O)n2)C[C@H]1C: 9